Tautomeric equilibria, calculated (isolated molecules, 298.15 K, from a machine-learned potential, ±0.02 eV):

tautomer A: tautomer B, ΔH (A to B) (eV), ΔG (A to B) (eV), B at equilibrium (%)
- C#CN1CCC(OC(C)=O)CC1=O: C#CN1CCC(OC(C)=O)C=C1O, 0.762, 0.753, <1
- C#CN1CCC(OC(C)=O)CC1=O: C#CN1CCC(OC(=C)O)C=C1O, 1.909, 1.928, <1
- C#CN1CCC(OC(C)=O)CC1=O: C#CN1CCC(OC(=C)O)CC1=O, 1.149, 1.180, <1
- C#CN1CCC(SC)CC1=O: C#CN1CCC(SC)C=C1O, 0.737, 0.739, <1
- C#CN1CCC([N+](=O)[O-])CC1=O: C#CN1CCC([N+](=O)[O-])C=C1O, 0.685, 0.679, <1
- C#CN1CCC([N+](=O)[O-])CC1=O: C#CN1CCC(=[N+]([O-])O)C=C1O, 0.937, 0.924, <1
- C#CN1CCC([N+](=O)[O-])CC1=O: C#CN1CCC(=[N+]([O-])O)CC1=O, 0.476, 0.456, <1
- C#CN1CCC(c2ccccc2)CC1=O: C#CN1CCC(c2ccccc2)C=C1O, 0.795, 0.774, <1
- C=CC1CCN(C(C)(C)C)C(=O)C1: C=CC1C=C(O)N(C(C)(C)C)CC1, 1.055, 1.032, <1
- C=CC1CCN(C(C)C)C(=O)C1: C=CC1C=C(O)N(C(C)C)CC1, 1.018, 1.010, <1
- C=CC1CCN(C(N)=O)C(=O)C1: C=CC1C=C(O)N(C(N)=O)CC1, 0.882, 0.914, <1
- C=CC1CCN(C(N)=O)C(=O)C1: C=CC1CCN(C(=N)O)C(=O)C1, 0.581, 0.603, <1
- C=CC1CCN(C(N)=O)C(=O)C1: C=CC1C=C(O)N(C(=N)O)CC1, 1.703, 1.718, <1
- C=CC1CCN(C=C)C(=O)C1: C=CC1C=C(O)N(C=C)CC1, 0.951, 0.958, <1